Computed proton affinities (isolated molecules, 298.15 K, machine-learned potential, ±2 kJ/mol):

CS(=O)(=O)C1CCN=N1:

ion formed: atom; proton affinity (kJ/mol)
CS(=O)(=[OH+])C1CCN=N1: O; 802.0

CS(=O)C1CCN=N1:

CS(=[OH+])C1CCN=N1: O; 869.7